Computed positions (Å), displacements from the relaxed shape (Å), forces (meV/Å, ±9) and work on the way back, half of force times distance (meV), a distorted molecule. Atoms in the order of the SMILES, hydrogens last

# N#C[C@H](Cc1ccc(F)cc1)c1ccc(F)cc1

atom,x (Å),y (Å),z (Å),dx (Å),dy (Å),dz (Å),Fx (meV/Å),Fy (meV/Å),Fz (meV/Å),work (meV)
N1,-2.815,2.178,-0.158,-0.009,-0.008,0.021,-40,93,-84,1
C2,-2.450,1.085,-0.258,-0.007,-0.004,-0.031,307,-766,282,4
C3,-1.957,-0.331,-0.269,0.012,-0.033,-0.020,-361,1493,634,33
C4,-1.506,-0.726,1.184,-0.019,-0.010,0.017,1907,-123,-1712,32
C5,-0.245,-0.003,1.608,0.032,-0.046,-0.023,-3174,2564,1513,127
C6,1.000,-0.438,1.420,-0.005,0.016,0.024,2836,-1007,-826,25
C7,2.168,0.286,1.780,0.034,0.027,-0.001,-1704,-156,237,31
C8,1.970,1.492,2.412,0.012,0.010,0.010,20,-68,-425,2
F9,3.032,2.216,2.789,-0.011,0.037,0.010,99,77,88,-1
C10,0.702,2.018,2.626,-0.003,0.008,-0.028,-966,920,965,8
C11,-0.435,1.257,2.265,-0.024,-0.022,0.001,3498,-523,-550,36
C12,-0.892,-0.500,-1.306,0.006,0.010,-0.010,182,-943,-319,3
C13,-0.749,-1.790,-1.894,0.010,-0.019,-0.024,-1988,1905,2088,53
C14,0.226,-2.020,-2.769,-0.039,0.015,0.003,2352,-1674,-2257,62
C15,1.143,-1.037,-3.086,0.000,-0.023,0.000,-376,2407,785,28
F16,2.117,-1.259,-3.973,-0.017,0.000,-0.017,-39,-243,59,0
C17,1.029,0.273,-2.530,-0.003,0.023,0.009,0,-1659,-502,21
C18,-0.012,0.531,-1.632,-0.014,0.035,0.006,539,-3159,-1398,63
H19,-2.830,-0.911,-0.519,0.002,0.007,-0.019,-264,-449,-135,1
H20,-1.248,-1.774,1.122,0.017,0.008,-0.002,-291,-461,126,4
H21,-2.295,-0.556,1.858,0.019,0.019,-0.007,-947,108,834,11
H22,1.123,-1.380,0.900,-0.002,0.029,-0.002,197,-116,40,2
H23,3.136,-0.113,1.614,0.004,0.004,0.007,641,-187,-128,0
H24,0.644,3.028,3.166,0.030,0.061,0.021,-109,-1696,-975,64
H25,-1.367,1.655,2.448,0.030,-0.028,-0.002,-1951,633,288,38
H26,-1.479,-2.542,-1.634,-0.023,0.017,-0.020,43,-171,-31,2
H27,0.362,-2.995,-3.254,-0.020,0.010,-0.023,-170,407,252,-1
H28,1.761,1.011,-2.811,0.023,-0.008,0.002,18,175,0,0
H29,-0.110,1.439,-1.193,-0.013,-0.041,0.006,-258,2621,1149,49

Sum of the work: 699 meV. Energy above the relaxed shape: 685 meV